**Computed vibrations of CSCC(=S)c1ccc(C(F)(F)F)cc1, C10H9F3S2 (gas phase, harmonic)**

Harmonic vibrations (cm^-1): 1, 22, 47, 64, 81, 130, 140, 177, 188, 227, 258, 286, 348, 398, 403, 409, 440, 489, 538, 584, 595, 623, 644, 709, 720, 751, 770, 795, 847, 860, 867, 964, 981, 983, 1002, 1029, 1036, 1094, 1133, 1154, 1181, 1208, 1213, 1216, 1246, 1307, 1338, 1347, 1361, 1364, 1440, 1468, 1472, 1486, 1548, 1620, 1662, 3046, 3071, 3135, 3139, 3148, 3197, 3212, 3212, 3226
Zero-point energy: 447 kJ/mol
Entropy at 298.15 K (vibrations below 60 cm^-1 counted as 60): 516.9 J/(mol K)
Rotational constants (GHz): 1.053, 0.209, 0.187